Computed deprotonation enthalpies (isolated molecules, 298.15 K, ±0.02 eV)

O=C(O)Cc1ccon1

| ion formed | atom | deprotonation enthalpy (eV) |
| --- | --- | --- |
| O=C([O-])Cc1ccon1 | O | 14.582 |
| O=C(O)[CH-]c1ccon1 | C | 14.994 |

Oc1ncnnc1C#CC1COc2ccccc2C1

| ion formed | atom | deprotonation enthalpy (eV) |
| --- | --- | --- |
| [O-]c1ncnnc1C#CC1COc2ccccc2C1 | O | 13.948 |

COC(C)=NCc1ccc(N)cc1

| ion formed | atom | deprotonation enthalpy (eV) |
| --- | --- | --- |
| COC(C)=NCc1ccc([NH-])cc1 | N | 15.825 |